**Calculated bonds broken and formed (gas phase, 298.15 K, bond dissociation enthalpies in kJ/mol, ±2 kJ/mol)**

C[Si](C)(C)CC=O + OO -> O + C[Si](C)(C)C(O)C=O; broken H-C in C[Si](C)(C)CC=O 392.1, O-O in OO 209.5; formed H-O in O 496.4, C-O in C[Si](C)(C)C(O)C=O 359.1; ΔH 601.6 - 855.5 = -253.9 kJ/mol